# Vibrations, computed (gas phase, harmonic)

## C[Si](C)(C)[C@@H]1[C@H]2CC[C@H](C#Cc3cc[nH]n3)C[C@@H]21, C15H22N2Si

Vibrational wavenumbers, cm⁻¹: 11, 20, 22, 43, 74, 85, 124, 148, 151, 164, 170, 182, 200, 202, 213, 232, 234, 275, 325, 351, 386, 412, 476, 486, 492, 524, 526, 576, 597, 660, 663, 677, 695, 702, 709, 709, 764, 769, 769, 774, 788, 857, 862, 863, 868, 874, 892, 910, 925, 945, 957, 978, 988, 1035, 1040, 1071, 1079, 1109, 1133, 1137, 1177, 1187, 1197, 1212, 1240, 1260, 1280, 1285, 1288, 1297, 1301, 1312, 1320, 1330, 1342, 1366, 1379, 1422, 1458, 1460, 1461, 1470, 1472, 1478, 1479, 1486, 1487, 1493, 1495, 1500, 1560, 2301, 3023, 3024, 3025, 3038, 3044, 3049, 3058, 3084, 3094, 3100, 3103, 3106, 3107, 3108, 3109, 3111, 3112, 3123, 3135, 3267, 3287, 3686
Zero-point energy: 9.205 eV
Entropy at 298.15 K (vibrations below 60 cm^-1 counted as 60): 603.5 J/(mol K)
Rotational constants (GHz): 0.502, 0.232, 0.181

## C[Si](C)(C)[C@@H]1[C@H]2CCCC[C@@]2(CCC2CCCC2)N[C@H]1S(N)(=O)=O, C18H36N2O2SSi

Vibrational wavenumbers, cm⁻¹: 8, 10, 30, 32, 41, 52, 68, 93, 97, 107, 123, 150, 164, 166, 170, 177, 198, 201, 214, 220, 227, 229, 238, 252, 270, 280, 300, 327, 346, 363, 383, 401, 426, 444, 468, 482, 488, 509, 543, 561, 575, 607, 620, 637, 646, 675, 679, 696, 703, 736, 740, 764, 769, 775, 785, 805, 825, 838, 848, 862, 868, 872, 878, 881, 889, 904, 908, 931, 936, 961, 973, 988, 1000, 1018, 1027, 1034, 1055, 1064, 1069, 1075, 1091, 1095, 1115, 1126, 1135, 1154, 1159, 1184, 1190, 1196, 1214, 1222, 1227, 1231, 1248, 1260, 1275, 1283, 1287, 1290, 1295, 1298, 1302, 1305, 1320, 1324, 1330, 1338, 1340, 1346, 1356, 1363, 1368, 1373, 1388, 1392, 1397, 1402, 1408, 1413, 1457, 1461, 1463, 1465, 1471, 1477, 1483, 1486, 1489, 1494, 1495, 1498, 1501, 1504, 1507, 1516, 1525, 1596, 2971, 2988, 2992, 3016, 3018, 3021, 3022, 3023, 3025, 3027, 3028, 3029, 3040, 3048, 3054, 3059, 3065, 3071, 3076, 3077, 3081, 3086, 3092, 3100, 3100, 3102, 3104, 3105, 3108, 3112, 3116, 3116, 3129, 3519, 3522, 3634
Zero-point energy: 14.468 eV
Entropy at 298.15 K (vibrations below 60 cm^-1 counted as 60): 740.4 J/(mol K)
Rotational constants (GHz): 0.318, 0.113, 0.101

## C[Si](C)(C)[C@@H]1[C@H]2CCCCC[C@@]2(F)[C@@H](F)[C@H](C#N)[C@@]1(N)S(C)(=O)=O, C16H28F2N2O2SSi

Vibrational wavenumbers, cm⁻¹: 38, 52, 67, 87, 101, 110, 120, 122, 137, 144, 153, 176, 184, 191, 199, 203, 212, 219, 227, 237, 241, 249, 258, 271, 282, 296, 302, 320, 325, 326, 340, 353, 362, 396, 415, 429, 447, 461, 480, 501, 518, 530, 545, 607, 623, 630, 652, 682, 694, 703, 708, 742, 764, 775, 797, 801, 818, 841, 857, 862, 868, 871, 879, 898, 921, 949, 969, 975, 986, 995, 1011, 1026, 1037, 1070, 1086, 1094, 1096, 1117, 1132, 1156, 1168, 1174, 1193, 1220, 1236, 1243, 1259, 1273, 1283, 1292, 1298, 1301, 1311, 1318, 1328, 1337, 1347, 1353, 1362, 1379, 1386, 1387, 1395, 1399, 1406, 1410, 1438, 1456, 1458, 1463, 1464, 1468, 1471, 1478, 1483, 1491, 1497, 1498, 1505, 1516, 1660, 2295, 3015, 3019, 3021, 3028, 3028, 3032, 3035, 3037, 3042, 3050, 3062, 3067, 3071, 3082, 3082, 3085, 3088, 3090, 3099, 3101, 3107, 3135, 3149, 3151, 3170, 3192, 3536, 3624
Zero-point energy: 11.792 eV
Entropy at 298.15 K (vibrations below 60 cm^-1 counted as 60): 706.4 J/(mol K)
Rotational constants (GHz): 0.290, 0.210, 0.151